Distorted molecules, computed positions (bohr) and forces (hartree/bohr, ±0.00018). Atoms in the order of the SMILES, hydrogens last

**C#CC[C@H]1CC[C@@H](B(O)O)C1=O**

Energy above the relaxed shape: 0.0535 hartree

{"atoms": ["C", "C", "C", "C", "C", "C", "C", "B", "O", "O", "C", "O", "H", "H", "H", "H", "H", "H", "H", "H", "H", "H", "H"],
 "positions": [[2.17, -1.454, 5.033], [0.278, -0.399, 4.635], [-2.182, 0.835, 3.999], [-2.148, 1.305, 1.16], [-0.203, 3.007, -0.035], [0.079, 2.361, -2.865], [-0.488, -0.489, -2.77], [2.06, -2.284, -2.772], [3.966, -1.292, -3.812], [1.772, -4.722, -1.923], [-2.096, -0.946, -0.548], [-2.843, -2.992, 0.087], [4.068, -2.355, 5.579], [-2.2, 2.474, 5.013], [-3.568, -0.542, 4.375], [-3.98, 2.095, 0.699], [1.753, 2.485, 0.842], [-0.458, 4.968, 0.419], [1.749, 2.916, -3.729], [-1.46, 3.435, -3.727], [-1.588, -1.053, -4.382], [5.444, -2.564, -3.667], [0.192, -5.048, -1.223]],
 "forces": [[0.1245, -0.061, 0.0325], [-0.0852, 0.0418, -0.0153], [0.063, -0.0498, -0.0411], [-0.0237, 0.0199, -0.0197], [0.0719, -0.0048, 0.0263], [-0.0633, -0.0048, 0.0352], [0.016, 0.0092, -0.0214], [-0.1213, -0.0322, 0.0402], [0.1268, -0.0147, -0.0257], [0.0519, 0.0157, -0.0202], [0.0309, -0.0039, 0.0259], [-0.0198, -0.0277, 0.0018], [-0.047, 0.0206, -0.0149], [-0.0157, 0.0446, 0.027], [-0.025, -0.0078, 0.0107], [-0.0113, 0.0089, -0.0012], [-0.0309, 0.0083, -0.0085], [-0.0034, 0.0104, -0.0024], [0.0335, 0.0062, -0.0097], [-0.0007, -0.0062, -0.011], [-0.0016, -0.0087, -0.0136], [-0.036, 0.0379, -0.0094], [-0.0337, -0.0022, 0.0146]]}

**CO[C@@H]1C=C[C@@H](Cl)C=C1**

Energy above the relaxed shape: 0.1597 hartree

{"atoms": ["C", "O", "C", "C", "C", "C", "Cl", "C", "C", "H", "H", "H", "H", "H", "H", "H", "H", "H"],
 "positions": [[1.509, 2.477, -3.196], [2.613, -0.043, -2.976], [1.457, -1.706, -1.402], [-1.45, -1.571, -1.294], [-2.948, -1.116, 0.378], [-2.473, -0.281, 2.746], [-3.346, -2.773, 5.274], [0.562, -0.083, 3.352], [2.143, -0.235, 1.319], [-0.535, 2.793, -3.562], [2.181, 3.587, -1.283], [2.428, 3.471, -4.706], [2.253, -3.199, -1.744], [-2.067, -2.404, -3.239], [-4.889, -1.605, 0.11], [-3.119, 1.42, 3.414], [1.206, 0.735, 4.932], [4.275, -0.056, 1.689]],
 "forces": [[0.0306, 0.0205, 0.0556], [-0.0125, 0.0488, -0.0776], [-0.1048, 0.2404, 0.1389], [0.1367, -0.0891, -0.2093], [-0.1419, 0.0005, 0.0533], [0.122, -0.0247, 0.1278], [-0.0056, 0.0195, -0.0211], [-0.0474, -0.0113, -0.1151], [0.0245, -0.0681, 0.0204], [0.0096, -0.02, 0.0106], [-0.0256, -0.0237, -0.0452], [0.0114, -0.0044, -0.0086], [0.0747, -0.1748, -0.0216], [-0.0044, 0.0176, 0.0357], [-0.015, 0.0039, -0.0099], [-0.0325, 0.0353, 0.0125], [0.0135, 0.0266, 0.0625], [-0.0332, 0.003, -0.009]]}